Computed reaction enthalpies from bond strengths (isolated molecules, 298.15 K, bond dissociation enthalpies in kJ/mol, ±3 kJ/mol)

O=C1CCC(Cc2ccccc2)CC1S + N (ammonia) -> NC1CCC(=O)C(S)C1 + Cc1ccccc1 (toluene): ΔH 35 kJ/mol
  broken: C-C in O=C1CCC(Cc2ccccc2)CC1S 325, N-H in N (ammonia) 449
  formed: C-N in NC1CCC(=O)C(S)C1 364, C-H in Cc1ccccc1 (toluene) 375